Conformers (calculated, isolated molecules, atoms numbered as in the SMILES, hydrogens last, machine-learned potential, ±0.4 kJ/mol)

CC(=O)[SiH2]OCC(C)(C)C:

{"conformer": "1", "shape": "C1-C2-Si4-O5 0°; C2-Si4-O5-C6 -180°; Si4-O5-C6-C7 180°; O5-C6-C7-C8 -61°", "energy_above_the_lowest_kj_per_mol": 0.0}
{"conformer": "2", "shape": "C1-C2-Si4-O5 3°; C2-Si4-O5-C6 175°; Si4-O5-C6-C7 -161°; O5-C6-C7-C8 -179°", "energy_above_the_lowest_kj_per_mol": 0.3}
{"conformer": "3", "shape": "C1-C2-Si4-O5 -177°; C2-Si4-O5-C6 -62°; Si4-O5-C6-C7 159°; O5-C6-C7-C8 -179°", "energy_above_the_lowest_kj_per_mol": 0.5}
{"conformer": "4", "shape": "C1-C2-Si4-O5 170°; C2-Si4-O5-C6 65°; Si4-O5-C6-C7 177°; O5-C6-C7-C8 -60°", "energy_above_the_lowest_kj_per_mol": 0.7}
{"conformer": "5", "shape": "C1-C2-Si4-O5 -169°; C2-Si4-O5-C6 -65°; Si4-O5-C6-C7 -166°; O5-C6-C7-C8 -60°", "energy_above_the_lowest_kj_per_mol": 0.8}

CC(=O)[SiH2]OCO:

{"conformer": "1", "shape": "C1-C2-Si4-O5 153°; C2-Si4-O5-C6 64°; Si4-O5-C6-O7 -6°; O5-C6-O7-H15 -70°; hydrogen bond O7-H···O3 1.89 Å", "energy_above_the_lowest_kj_per_mol": 0.0}
{"conformer": "2", "shape": "C1-C2-Si4-O5 -166°; C2-Si4-O5-C6 -54°; Si4-O5-C6-O7 93°; O5-C6-O7-H15 -66°; hydrogen bond O7-H···O3 1.93 Å", "energy_above_the_lowest_kj_per_mol": 4.8}
{"conformer": "3", "shape": "C1-C2-Si4-O5 -162°; C2-Si4-O5-C6 46°; Si4-O5-C6-O7 41°; O5-C6-O7-H15 73°", "energy_above_the_lowest_kj_per_mol": 14.5}
{"conformer": "4", "shape": "C1-C2-Si4-O5 -1°; C2-Si4-O5-C6 54°; Si4-O5-C6-O7 22°; O5-C6-O7-H15 76°", "energy_above_the_lowest_kj_per_mol": 15.6}